# Bond lengths and angles of C=C[C@H](OC/C=C/N)c1ccc(N)cc1, calculated (isolated molecules, atoms numbered as in the SMILES, hydrogens last)

bond	length (Å)
C1=C2	1.331
C2-C3	1.498
C3-O4	1.422
O4-C5	1.429
C5-C6	1.492
C6=C7	1.338
C7-N8	1.392
C3-C9	1.513
C9:C10	1.394
C10:C11	1.387
C11:C12	1.397
C12-N13	1.399
C12:C14	1.395
C14:C15	1.390
C15:C9	1.391

angle	value (degrees)
C1-C2-C3	123.5
C2-C3-O4	106.3
C2-C3-C9	111.1
O4-C3-C9	112.1
C3-O4-C5	113.8
O4-C5-C6	113.5
C5-C6-C7	121.7
C6-C7-N8	126.1
C3-C9-C10	120.9
C3-C9-C15	120.9
C10-C9-C15	118.3
C9-C10-C11	121.0
C10-C11-C12	120.5
C11-C12-N13	120.5